Enthalpies of homolysis, calculated (gas phase, 298.15 K, some bonds left out, ±0.5 kcal/mol)

C=CC1CCCC1N

bond	radicals formed	enthalpy of homolysis (kcal/mol)
C-H	C=C[C]1CCCC1N + [H]	82.3
C-N	C=CC1[CH]CCC1 + [NH2]	84.6
C-H	C=CC1CCC[C]1N + [H]	89.7
C-H	C=CC1C[CH]CC1N + [H]	96.4
C-H	C=CC1[CH]CCC1N + [H]	96.8
C-H	C=CC1CC[CH]C1N + [H]	97.9
C-C	[CH]=C + NC1[CH]CCC1	98.9
N-H	C=CC1CCCC1[NH] + [H]	100.4
C-H	C=[C]C1CCCC1N + [H]	107.8
C-H	[CH]=CC1CCCC1N + [H]	111.5

O=C(O)CC(Cl)CCCO

bond	radicals formed	enthalpy of homolysis (kcal/mol)
C-Cl	O=C(O)C[CH]CCCO + [Cl]	83.6
C-C	[CH2]C(=O)O + OCCC[CH]Cl	84.8
C-C	[CH2]CC(Cl)CC(=O)O + [CH2]O	87.9
C-C	O=C(O)C[CH]Cl + [CH2]CCO	90.2
C-C	[CH2]C(Cl)CC(=O)O + [CH2]CO	91.2
C-C	O=[C]O + [CH2]C(Cl)CCCO	92.9
C-H	O=C(O)[CH]C(Cl)CCCO + [H]	94.7
C-O	[CH2]CCC(Cl)CC(=O)O + [OH]	94.9
C-H	O=C(O)CC(Cl)[CH]CCO + [H]	96.1
C-H	O=C(O)CC(Cl)CC[CH]O + [H]	96.2
C-H	O=C(O)C[C](Cl)CCCO + [H]	96.4
C-H	O=C(O)CC(Cl)C[CH]CO + [H]	99.9
O-H	[O]CCCC(Cl)CC(=O)O + [H]	106.6
C-O	O=[C]CC(Cl)CCCO + [OH]	110.8
O-H	[O]C(=O)CC(Cl)CCCO + [H]	111.6

CSCOC(=O)C(N)O

bond	radicals formed	enthalpy of homolysis (kcal/mol)
C-S	C[S] + [CH2]OC(=O)C(N)O	73.2
C-S	[CH3] + NC(O)C(=O)OC[S]	74.6
C-N	CSCOC(=O)[CH]O + [NH2]	76.2
C-H	CSCOC(=O)[C](N)O + [H]	79.2
C-O	CSCOC(=O)[CH]N + [OH]	81.1
C-C	CSCO[C]=O + N[CH]O	88.7
C-H	CS[CH]OC(=O)C(N)O + [H]	95.4
C-H	[CH2]SCOC(=O)C(N)O + [H]	95.6
C-O	CSC[O] + NC(O)[C]=O	99.3
N-H	CSCOC(=O)C([NH])O + [H]	102.7
O-H	CSCOC(=O)C(N)[O] + [H]	110.3

CP(C)(=O)CC(=O)O

bond	radicals formed	enthalpy of homolysis (kcal/mol)
C-P	C[P](C)=O + [CH2]C(=O)O	82.5
C-P	[CH3] + C[P](=O)CC(=O)O	88.8
C-C	[CH2]P(C)(C)=O + O=[C]O	94.0
C-H	CP(C)(=O)[CH]C(=O)O + [H]	96.9
C-H	[CH2]P(C)(=O)CC(=O)O + [H]	103.2
O-H	CP(C)(=O)CC([O])=O + [H]	110.9
C-O	CP(C)(=O)C[C]=O + [OH]	110.9

CS(=O)(=O)C(O)C=COc1ccccc1

bond	radicals formed	enthalpy of homolysis (kcal/mol)
C-S	C[S](=O)=O + O[CH]C=COc1ccccc1	51.9
C-O	CS(=O)(=O)C(O)C=C[O] + [c]1ccccc1	78.0
C-O	CS(=O)(=O)[CH]C=COc1ccccc1 + [OH]	80.6
C-O	[CH]=CC(O)S(C)(=O)=O + [O]c1ccccc1	80.9
C-H	CS(=O)(=O)[C](O)C=COc1ccccc1 + [H]	81.2
C-C	CS(=O)(=O)[CH]O + [CH]=COc1ccccc1	100.0
C-H	[CH2]S(=O)(=O)C(O)C=COc1ccccc1 + [H]	104.6
C-H	CS(=O)(=O)C(O)C=[C]Oc1ccccc1 + [H]	108.9
C-H	CS(=O)(=O)C(O)C=COc1c[c]ccc1 + [H]	113.0
C-H	CS(=O)(=O)C(O)C=COc1cc[c]cc1 + [H]	113.6
C-H	CS(=O)(=O)C(O)[C]=COc1ccccc1 + [H]	114.4
C-H	CS(=O)(=O)C(O)C=COc1[c]cccc1 + [H]	114.8

CP(C)(=O)c1cccc(C(F)(F)F)c1

bond	radicals formed	enthalpy of homolysis (kcal/mol)
C-P	[CH3] + C[P](=O)c1cccc(C(F)(F)F)c1	85.8
C-P	C[P](C)=O + FC(F)(F)c1c[c]ccc1	97.4
C-H	[CH2]P(C)(=O)c1cccc(C(F)(F)F)c1 + [H]	102.9
C-C	CP(C)(=O)c1c[c]ccc1 + F[C](F)F	110.2
C-H	CP(C)(=O)c1[c]ccc(C(F)(F)F)c1 + [H]	112.3
C-H	CP(C)(=O)c1[c]c(C(F)(F)F)ccc1 + [H]	112.7
C-H	CP(C)(=O)c1c[c]cc(C(F)(F)F)c1 + [H]	113.3
C-H	CP(C)(=O)c1cc[c]c(C(F)(F)F)c1 + [H]	114.3
C-F	CP(C)(=O)c1cccc([C](F)F)c1 + [F]	119.2

OCc1ccncc1Cl

bond	radicals formed	enthalpy of homolysis (kcal/mol)
C-O	[OH] + [CH2]c1ccncc1Cl	82.2
C-H	O[CH]c1ccncc1Cl + [H]	82.7
C-Cl	OCc1[c]cncc1 + [Cl]	97.2
C-C	[CH2]O + Clc1[c]ccnc1	101.4
O-H	[O]Cc1ccncc1Cl + [H]	105.3
C-H	OCc1c[c]ncc1Cl + [H]	108.2
C-H	OCc1ccn[c]c1Cl + [H]	108.5
C-H	OCc1[c]cncc1Cl + [H]	113.7

CCc1cccc(OCc2ccccc2)c1

bond	radicals formed	enthalpy of homolysis (kcal/mol)
C-O	CCc1cccc([O])c1 + [CH2]c1ccccc1	54.3
C-C	[CH3] + [CH2]c1cccc(OCc2ccccc2)c1	77.7
C-H	CCc1cccc(O[CH]c2ccccc2)c1 + [H]	85.0
C-H	C[CH]c1cccc(OCc2ccccc2)c1 + [H]	87.2
C-C	[CH2]Oc1cccc(CC)c1 + [c]1ccccc1	100.6
C-H	[CH2]Cc1cccc(OCc2ccccc2)c1 + [H]	101.7
C-O	CCc1c[c]ccc1 + [O]Cc1ccccc1	102.1
C-C	[CH2]C + [c]1cccc(OCc2ccccc2)c1	102.4
C-H	CCc1[c]c(OCc2ccccc2)ccc1 + [H]	111.8
C-H	CCc1c[c]cc(OCc2ccccc2)c1 + [H]	112.4
C-H	CCc1cccc(OCc2c[c]ccc2)c1 + [H]	112.6
C-H	CCc1cccc(OCc2cc[c]cc2)c1 + [H]	112.9
C-H	CCc1cc[c]c(OCc2ccccc2)c1 + [H]	113.2
C-H	CCc1[c]ccc(OCc2ccccc2)c1 + [H]	113.5
C-H	CCc1cccc(OCc2[c]cccc2)c1 + [H]	113.7